# Calculated geometry and vibrations of C=CCC[C@H](C)Br, C6H11Br (isolated molecules, Å, at the energy minimum)

18
C6H11Br
C -2.577 0.150 -0.840
C -1.583 -0.737 -0.879
C -0.829 -1.215 0.322
C 0.635 -0.773 0.302
C 0.842 0.728 0.316
C 2.296 1.122 0.177
Br 0.147 1.482 1.994
H -2.907 0.575 0.099
H -3.084 0.469 -1.739
H -1.270 -1.138 -1.839
H -0.856 -2.306 0.360
H -1.309 -0.845 1.228
H 1.170 -1.213 1.145
H 1.111 -1.147 -0.610
H 0.229 1.207 -0.444
H 2.891 0.681 0.975
H 2.676 0.758 -0.779
H 2.418 2.202 0.211

Vibrational wavenumbers, cm⁻¹: 41, 77, 141, 184, 248, 289, 321, 351, 419, 470, 553, 664, 843, 848, 942, 948, 952, 1009, 1022, 1062, 1100, 1129, 1152, 1223, 1255, 1292, 1321, 1338, 1362, 1405, 1417, 1458, 1476, 1494, 1495, 1504, 1693, 3014, 3036, 3042, 3075, 3096, 3106, 3119, 3134, 3140, 3146, 3236
Zero-point energy: 410.6 kJ/mol
Entropy at 298.15 K (vibrations below 60 cm^-1 counted as 60): 391.8 J/(mol K)
Rotational constants (GHz): 2.330, 1.092, 0.881